## Conformers of C=Cc1nccc(CO)n1 (calculated, isolated molecules, atoms numbered as in the SMILES, hydrogens last, machine-learned potential, ±0.1 kcal/mol)

{"conformer": "1", "shape": "C1-C2-C3-N4 1°; C6-C7-C8-O9 180°; C7-C8-O9-H18 0°; hydrogen bond O9-H···N10 1.99 Å", "relative_energy_kcal_per_mol": 0.00}
{"conformer": "2", "shape": "C1-C2-C3-N4 180°; C6-C7-C8-O9 -180°; C7-C8-O9-H18 0°; hydrogen bond O9-H···N10 1.99 Å", "relative_energy_kcal_per_mol": 0.03}
{"conformer": "3", "shape": "C1-C2-C3-N4 -1°; C6-C7-C8-O9 0°; C7-C8-O9-H18 179°", "relative_energy_kcal_per_mol": 1.50}
{"conformer": "4", "shape": "C1-C2-C3-N4 179°; C6-C7-C8-O9 0°; C7-C8-O9-H18 179°", "relative_energy_kcal_per_mol": 1.57}
{"conformer": "5", "shape": "C1-C2-C3-N4 -1°; C6-C7-C8-O9 -11°; C7-C8-O9-H18 -76°", "relative_energy_kcal_per_mol": 1.66}